One bond to hydrogen stretched or pressed, calculated positions (Å) and forces (meV/Å, ±9). Atoms in the order of the SMILES, hydrogens last

molecule                              bond     relaxed length (Å)  length (Å)  force on H, away from its neighbour (meV/Å)  energy above the relaxed shape (meV)
C#CC[C@H]1C=C1N(C)C                   C9–H20   1.088               1.414       -4463                                        987
CC#CNC(=O)N[Si](C)(C)C                C10–H21  1.090               1.198       -2619                                        157
CO[C@](O)(CC1CC1)OC(C)=O              C5–H18   1.090               1.002       3735                                         150
C[S@](=O)/C=C\[C@@H]1C[C@H]1C(C)(C)C  C6–H18   1.080               0.994       3875                                         153

C#CC[C@H]1C=C1N(C)C

atom x y z Fx Fy Fz
C1 -0.508 1.024 3.267 -2 50 29
C2 -0.487 -0.016 2.658 4 -70 -40
C3 -0.419 -1.255 1.881 -1 19 29
C4 0.617 -1.172 0.766 -13 -19 -23
C5 0.452 -1.962 -0.514 -2 64 27
C6 0.238 -0.676 -0.577 -30 -140 -59
N7 -0.166 0.435 -1.233 -115 322 -309
C8 0.270 1.715 -0.708 26 19 21
C9 -0.252 0.338 -2.675 -2107 2606 -1004
H10 -0.538 1.932 3.816 1 1 4
H11 -0.178 -2.082 2.551 -4 9 -8
H12 -1.396 -1.464 1.443 -2 -4 -2
H13 1.619 -0.960 1.138 7 6 0
H14 0.470 -2.937 -0.959 1 -13 -6
H15 -0.411 2.494 -1.050 -12 -25 -20
H16 1.283 1.970 -1.039 -9 -2 -7
H17 0.250 1.680 0.377 7 -15 13
H18 -0.684 -0.623 -2.942 -188 164 -76
H19 0.733 0.426 -3.149 -203 286 -90
H20 -1.086 1.369 -3.167 2640 -3260 1524

CC#CNC(=O)N[Si](C)(C)C

atom x y z Fx Fy Fz
C1 -3.887 1.126 2.258 -26 14 10
C2 -3.290 0.381 1.155 1 5 -7
C3 -2.820 -0.235 0.230 13 -9 -10
N4 -2.246 -0.908 -0.787 -31 3 1
C5 -0.883 -0.914 -1.073 14 10 24
O6 -0.466 -1.529 -2.038 10 -2 -5
N7 -0.095 -0.210 -0.219 10 3 -24
Si8 1.649 -0.102 -0.443 -55 -10 96
C9 2.205 0.957 0.986 12 2 4
C10 2.401 -1.797 -0.356 -466 -1000 2067
C11 2.022 0.712 -2.069 29 -30 5
H12 -4.966 0.979 2.262 23 1 0
H13 -3.500 0.789 3.218 0 -3 -1
H14 -3.695 2.194 2.163 -2 -14 -1
H15 -2.813 -1.425 -1.437 4 2 5
H16 -0.571 0.254 0.539 3 -6 -7
H17 1.980 0.484 1.943 -2 -1 -8
H18 1.725 1.936 0.968 -5 10 -4
H19 3.283 1.119 0.944 -1 -4 1
H20 3.483 -1.747 -0.487 11 -47 86
H21 2.177 -2.315 0.701 494 1125 -2313
H22 1.988 -2.428 -1.142 -20 -55 85
H23 3.099 0.785 -2.227 -12 3 -1
H24 1.604 1.718 -2.112 -4 5 7
H25 1.594 0.127 -2.883 -2 -3 -12

CO[C@](O)(CC1CC1)OC(C)=O

atom x y z Fx Fy Fz
C1 2.640 0.918 1.524 3 -9 -10
O2 1.952 0.870 0.276 14 1 23
C3 1.200 -0.248 0.065 24 84 -5
O4 1.968 -1.377 0.262 6 22 -4
C5 0.605 -0.160 -1.331 1608 3032 743
C6 -0.360 0.979 -1.512 36 57 10
C7 -1.285 0.956 -2.693 -7 16 21
C8 -1.829 0.739 -1.306 17 2 -6
O9 0.132 -0.199 1.074 -6 -8 7
C10 -0.681 -1.250 1.190 27 41 8
C11 -1.778 -0.982 2.174 -21 -7 12
O12 -0.547 -2.288 0.576 -3 -11 -37
H13 3.185 1.856 1.519 0 4 -1
H14 3.331 0.085 1.617 3 5 1
H15 1.934 0.908 2.352 -1 -3 7
H16 1.362 -2.128 0.194 -19 -29 4
H17 1.459 -0.060 -2.002 24 60 14
H18 0.153 -1.030 -1.538 -1696 -3238 -768
H19 0.015 1.947 -1.215 -11 14 5
H20 -1.507 1.891 -3.183 4 -1 -6
H21 -1.236 0.100 -3.349 -3 -20 -10
H22 -2.139 -0.265 -1.052 -8 -10 0
H23 -2.419 1.526 -0.862 0 2 -3
H24 -2.416 -1.854 2.255 8 8 -2
H25 -2.354 -0.119 1.842 5 -12 1
H26 -1.346 -0.739 3.142 -1 1 -8

C[S@](=O)/C=C\[C@@H]1C[C@H]1C(C)(C)C

atom x y z Fx Fy Fz
C1 -1.252 3.201 2.117 -29 -5 -20
S2 -1.093 3.244 0.326 1 -13 11
O3 -1.725 4.510 -0.113 4 4 -7
C4 -2.263 1.952 0.011 -26 19 9
C5 -1.935 0.781 -0.543 -71 -81 -22
C6 -0.588 0.334 -0.917 -2721 -2476 -411
C7 -0.434 -0.630 -2.078 -36 -30 15
C8 -0.219 -1.113 -0.682 -35 -38 -6
C9 1.132 -1.526 -0.120 -36 -16 3
C10 1.329 -3.013 -0.411 9 8 -11
C11 2.294 -0.745 -0.725 15 35 7
C12 1.106 -1.298 1.392 39 5 -10
H13 -0.891 2.243 2.487 3 -11 5
H14 -2.298 3.355 2.376 16 1 -2
H15 -0.645 4.015 2.505 13 13 12
H16 -3.287 2.223 0.243 19 -8 -5
H17 -2.736 0.071 -0.732 9 22 11
H18 0.140 1.002 -0.810 2856 2585 418
H19 0.424 -0.477 -2.713 11 5 -6
H20 -1.333 -0.937 -2.592 6 0 8
H21 -1.033 -1.710 -0.282 9 -6 -6
H22 0.529 -3.607 0.033 -9 -4 8
H23 1.332 -3.198 -1.486 1 0 6
H24 2.277 -3.364 -0.001 2 -1 1
H25 3.227 -1.066 -0.262 -10 2 -3
H26 2.383 -0.920 -1.797 -3 -2 -11
H27 2.198 0.329 -0.557 -4 -11 -1
H28 2.033 -1.645 1.851 -14 9 -3
H29 0.989 -0.237 1.619 -2 3 3
H30 0.277 -1.837 1.852 -14 -12 9